Computed positions (Å), relaxed molecules. Atoms in the order of the SMILES, hydrogens last

**CC(=O)N/C=C/C=C\c1ccc(C#N)cc1**

atom	x (Å)	y (Å)	z (Å)
C1	4.527	-1.344	-2.658
C2	3.287	-2.089	-2.239
O3	3.100	-3.260	-2.494
N4	2.380	-1.345	-1.515
C5	1.208	-1.886	-1.012
C6	0.306	-1.185	-0.304
C7	-0.884	-1.811	0.229
C8	-1.888	-1.208	0.898
C9	-2.033	0.229	1.158
C10	-2.522	0.656	2.398
C11	-2.668	2.003	2.687
C12	-2.339	2.957	1.722
C13	-2.485	4.352	2.015
N14	-2.599	5.480	2.253
C15	-1.880	2.550	0.469
C16	-1.733	1.199	0.193
H17	5.325	-1.575	-1.955
H18	4.383	-0.266	-2.683
H19	4.829	-1.698	-3.639
H20	2.585	-0.379	-1.334
H21	1.085	-2.933	-1.245
H22	0.485	-0.137	-0.097
H23	-0.940	-2.887	0.113
H24	-2.658	-1.840	1.323
H25	-2.778	-0.082	3.146
H26	-3.035	2.322	3.652
H27	-1.652	3.291	-0.283
H28	-1.413	0.888	-0.791

**COc1ccc([C@@H]2N[C@@H]2C)cc1**

atom	x (Å)	y (Å)	z (Å)
C1	1.087	3.260	-2.516
O2	0.500	2.013	-2.829
C3	0.095	1.246	-1.781
C4	0.224	1.607	-0.444
C5	-0.230	0.740	0.552
C6	-0.806	-0.482	0.234
C7	-1.280	-1.423	1.282
N8	-1.013	-1.071	2.683
C9	-0.354	-2.250	2.105
C10	1.135	-2.183	1.949
C11	-0.931	-0.827	-1.115
C12	-0.487	0.020	-2.113
H13	2.004	3.129	-1.940
H14	1.320	3.728	-3.466
H15	0.396	3.892	-1.958
H16	0.667	2.549	-0.160
H17	-0.136	1.015	1.592
H18	-2.240	-1.881	1.069
H19	-1.792	-1.349	3.265
H20	-0.745	-3.214	2.409
H21	1.476	-2.927	1.228
H22	1.440	-1.200	1.596
H23	1.628	-2.376	2.900
H24	-1.381	-1.774	-1.385
H25	-0.582	-0.242	-3.158

**CN(C)C(=C=O)CC(C)(C)C**

atom	x (Å)	y (Å)	z (Å)
C1	2.395	1.467	0.986
N2	1.254	1.358	0.086
C3	1.023	2.606	-0.619
C4	0.090	0.845	0.751
C5	-0.788	1.691	1.264
O6	-1.592	2.456	1.632
C7	-0.082	-0.642	0.894
C8	-0.785	-1.349	-0.279
C9	-0.759	-2.849	0.000
C10	-0.069	-1.065	-1.596
C11	-2.233	-0.877	-0.373
H12	3.290	1.689	0.405
H13	2.545	0.522	1.503
H14	2.256	2.257	1.737
H15	1.922	2.871	-1.174
H16	0.784	3.443	0.054
H17	0.201	2.479	-1.321
H18	-0.636	-0.866	1.810
H19	0.916	-1.072	1.019
H20	-1.264	-3.398	-0.796
H21	-1.260	-3.082	0.941
H22	0.268	-3.216	0.062
H23	-0.084	-0.003	-1.833
H24	-0.554	-1.607	-2.410
H25	0.975	-1.378	-1.550
H26	-2.772	-1.083	0.554
H27	-2.750	-1.391	-1.183
H28	-2.285	0.195	-0.567

**CC(=O)O[C@@H]1C[C@@H]1[C@@H]1CO1**

atom	x (Å)	y (Å)	z (Å)
C1	0.215	1.989	-2.252
C2	-0.154	1.737	-0.823
O3	-1.204	2.011	-0.306
O4	0.859	1.123	-0.174
C5	0.580	0.753	1.158
C6	1.211	-0.523	1.596
C7	-0.283	-0.444	1.402
C8	-0.929	-1.149	0.260
C9	-0.721	-2.579	0.032
O10	-0.074	-1.603	-0.792
H11	-0.557	2.586	-2.724
H12	1.177	2.494	-2.307
H13	0.311	1.031	-2.759
H14	0.506	1.591	1.835
H15	1.754	-1.052	0.827
H16	1.605	-0.589	2.598
H17	-0.901	-0.391	2.288
H18	-1.853	-0.704	-0.092
H19	-1.485	-3.162	-0.464
H20	-0.057	-3.117	0.697